Calculated electron affinities of radicals (gas phase, 298.15 K, ±0.7 kcal/mol)

{"radical": "COC(O)([CH]C(=O)O)Cc1ccc([N+](=O)[O-])cc1", "anion": "COC(O)([CH-]C(=O)O)Cc1ccc([N+](=O)[O-])cc1", "electron_affinity_kcal_per_mol": 67.5}
{"radical": "COC([O])(CC(C)(C)C)OC", "anion": "COC([O-])(CC(C)(C)C)OC", "electron_affinity_kcal_per_mol": 73.3}
{"radical": "COC(O)(CC([O])=O)Cc1ccc([N+](=O)[O-])cc1", "anion": "COC(O)(CC(=O)[O-])Cc1ccc([N+](=O)[O-])cc1", "electron_affinity_kcal_per_mol": 102.3}